# Calculated vibrations of Cc1ccc(/C=C\[C@@H](C=O)OC(F)(F)F)cc1, C12H11F3O2 (gas phase, harmonic)

Vibrational wavenumbers, cm⁻¹: 15, 21, 33, 55, 65, 84, 91, 126, 150, 192, 252, 279, 314, 342, 352, 408, 418, 442, 451, 476, 524, 546, 621, 636, 649, 684, 696, 717, 760, 772, 833, 853, 868, 894, 963, 976, 997, 1004, 1010, 1040, 1065, 1068, 1087, 1104, 1139, 1194, 1208, 1213, 1243, 1250, 1273, 1280, 1317, 1329, 1351, 1361, 1401, 1418, 1433, 1451, 1495, 1501, 1554, 1614, 1663, 1694, 1788, 2955, 3041, 3105, 3106, 3130, 3152, 3168, 3177, 3180, 3185, 3198
Zero-point energy: 547 kJ/mol
Entropy at 298.15 K (vibrations below 60 cm^-1 counted as 60): 544.1 J/(mol K)
Rotational constants (GHz): 0.807, 0.229, 0.222